Isomers, computed (gas phase, 298.15 K, from a machine-learned potential, ±1 kJ/mol)

**C9H12N2**

| isomer | ΔH relative to the lowest isomer listed (kJ/mol) |
| --- | --- |
| c1[nH]nc2c1[C@@H]1CCCC[C@@H]21 | 42 |
| c1[nH]nc2c1[C@@H]1CCCC[C@H]21 | 0 |

**C13H15NO**

| isomer | ΔH relative to the lowest isomer listed (kJ/mol) |
| --- | --- |
| C=C(C)[C@@H]1CC[C@@H](c2ccncc2)C1=O | 1 |
| C=C(C)[C@@H]1CC[C@H](c2ccncc2)C1=O | 0 |